Calculated proton affinities (isolated molecules, 298.15 K, ±2 kJ/mol)

**CC(C)CC=CC(=O)CF**

ion formed: atom | proton affinity (kJ/mol)
CC(C)CC=CC(=[OH+])CF: O | 854.0

**CC(C)CC=CC(=O)CN**

CC(C)CC=CC(=O)C[NH3+]: N | 933.2
CC(C)CC=CC(=[OH+])CN: O | 916.2

**CC(C)CC=CC(=O)CN(C)C**

CC(C)CC=CC(=O)C[NH+](C)C: N | 980.5